# Isomers (calculated, isolated molecules, 298.15 K)

## C16H18N2OS (±0.3 kcal/mol)

| isomer | relative enthalpy (kcal/mol) |
| --- | --- |
| O=C(Nc1ccc2c[nH]cc2c1)[C@]12CCC[C@@H]1CCS2 | 10.1 |
| O=C(Nc1ccc2c[nH]cc2c1)[C@]12CCC[C@H]1CCS2 | 0.0 |

## C18H23NO2 (±0.9 kcal/mol)

| isomer | relative enthalpy (kcal/mol) |
| --- | --- |
| C(#C[C@H]1NCCC[C@H]1OCc1ccccc1)[C@@H]1CCOC1 | 82.1 |
| CC(C)(C)c1cc2cc3c(cc2cc1NO)CCOCC3 | 54.1 |
| C#C[C@H]1CC[C@@H](C(=O)OC)N(CCCc2ccccc2)C1 | 60.7 |
| O=C(Oc1cccc2c1CCC2)N1C[C@@H]2CCCC[C@@H]2C1 | 0.0 |

## C10H12O3S (±0.6 kcal/mol)

| isomer | relative enthalpy (kcal/mol) |
| --- | --- |
| CS(=O)(=O)CC(=O)Cc1ccccc1 | 11.0 |
| CC(=O)O[C@H](Cc1cccs1)C(C)=O | 0.0 |
| C=CS(=O)(=O)CCOc1ccccc1 | 38.1 |